## Conformers (computed, isolated molecules, atoms numbered as in the SMILES, hydrogens last, machine-learned potential, ±0.1 kcal/mol)

### c1ccc(CNc2cnccn2)cc1

conformer,shape,energy above the lowest (kcal/mol)
1,C3-C4-C5-N6 -87°; C4-C5-N6-C7 -79°; C5-N6-C7-C8 164°,0.00
2,C3-C4-C5-N6 96°; C4-C5-N6-C7 83°; C5-N6-C7-C8 -165°,0.00
3,C3-C4-C5-N6 66°; C4-C5-N6-C7 176°; C5-N6-C7-C8 -168°,0.07
4,C3-C4-C5-N6 26°; C4-C5-N6-C7 61°; C5-N6-C7-C8 12°,0.16
5,C3-C4-C5-N6 167°; C4-C5-N6-C7 -70°; C5-N6-C7-C8 168°,0.54

### c1ccc(CNc2cncnc2)cc1

conformer,shape,energy above the lowest (kcal/mol)
1,C3-C4-C5-N6 28°; C4-C5-N6-C7 78°; C5-N6-C7-C8 166°,0.00
2,C3-C4-C5-N6 106°; C4-C5-N6-C7 -174°; C5-N6-C7-C8 163°,0.18
3,C3-C4-C5-N6 -157°; C4-C5-N6-C7 61°; C5-N6-C7-C8 15°,0.31
4,C3-C4-C5-N6 70°; C4-C5-N6-C7 62°; C5-N6-C7-C8 34°,0.94

### c1ccc(CNc2cncs2)cc1

conformer,shape,energy above the lowest (kcal/mol)
1,C3-C4-C5-N6 71°; C4-C5-N6-C7 174°; C5-N6-C7-C8 13°,0.00
2,C3-C4-C5-N6 33°; C4-C5-N6-C7 76°; C5-N6-C7-C8 -13°,0.14
3,C3-C4-C5-N6 91°; C4-C5-N6-C7 67°; C5-N6-C7-C8 -117°,0.44
4,C3-C4-C5-N6 89°; C4-C5-N6-C7 74°; C5-N6-C7-C8 36°,1.32

### c1ccc(CNc2cnncn2)nc1

conformer,shape,energy above the lowest (kcal/mol)
1,C3-C4-C5-N6 179°; C4-C5-N6-C7 -177°; C5-N6-C7-C8 179°,0.00
2,C3-C4-C5-N6 -125°; C4-C5-N6-C7 75°; C5-N6-C7-C8 -166°,1.29
3,C3-C4-C5-N6 130°; C4-C5-N6-C7 -78°; C5-N6-C7-C8 167°,1.32

### c1ccc(CNc2ncon2)cc1

conformer,shape,energy above the lowest (kcal/mol)
1,C3-C4-C5-N6 91°; C4-C5-N6-C7 79°; C5-N6-C7-N8 -165°,0.00
2,C3-C4-C5-N6 58°; C4-C5-N6-C7 -176°; C5-N6-C7-N8 -168°,0.14
3,C3-C4-C5-N6 98°; C4-C5-N6-C7 -69°; C5-N6-C7-N8 -33°,0.95
4,C3-C4-C5-N6 47°; C4-C5-N6-C7 78°; C5-N6-C7-N8 170°,1.10
5,C3-C4-C5-N6 60°; C4-C5-N6-C7 -170°; C5-N6-C7-N8 32°,1.41

### c1ccc(CNc2nnn[nH]2)cc1

conformer,shape,energy above the lowest (kcal/mol)
1,C3-C4-C5-N6 -47°; C4-C5-N6-C7 -69°; C5-N6-C7-N8 -147°,0.00
2,C3-C4-C5-N6 96°; C4-C5-N6-C7 82°; C5-N6-C7-N8 18°,1.05
3,C3-C4-C5-N6 60°; C4-C5-N6-C7 -180°; C5-N6-C7-N8 12°,1.65
4,C3-C4-C5-N6 -76°; C4-C5-N6-C7 -178°; C5-N6-C7-N8 -12°,1.69
5,C3-C4-C5-N6 71°; C4-C5-N6-C7 175°; C5-N6-C7-N8 -153°,2.33